Computed vibrations (isolated molecules, harmonic):

**OC(O)(CF)Oc1ccccc1, C8H9FO3**

Vibrational wavenumbers, cm⁻¹: 24, 70, 109, 129, 196, 275, 282, 316, 336, 378, 412, 421, 454, 515, 583, 618, 644, 651, 706, 760, 816, 846, 894, 926, 959, 985, 1004, 1022, 1045, 1071, 1092, 1095, 1136, 1172, 1184, 1191, 1249, 1285, 1314, 1346, 1366, 1396, 1470, 1488, 1505, 1530, 1638, 1646, 3092, 3160, 3186, 3195, 3207, 3216, 3228, 3808, 3832
Zero-point energy: 427.5 kJ/mol
Entropy at 298.15 K (vibrations below 60 cm^-1 counted as 60): 429.9 J/(mol K)
Rotational constants (GHz): 1.812, 0.662, 0.560

**OC(O)(CF)c1cccs1, C6H7FO2S**

Vibrational wavenumbers, cm⁻¹: 47, 103, 118, 190, 248, 309, 332, 362, 377, 448, 471, 522, 571, 609, 652, 720, 768, 775, 857, 873, 921, 928, 971, 1055, 1072, 1099, 1123, 1160, 1201, 1263, 1297, 1360, 1379, 1390, 1447, 1486, 1498, 1578, 3086, 3156, 3217, 3230, 3253, 3790, 3815
Zero-point energy: 329.7 kJ/mol
Entropy at 298.15 K (vibrations below 60 cm^-1 counted as 60): 402.7 J/(mol K)
Rotational constants (GHz): 2.373, 0.766, 0.693

**OC(O)(COc1ccccc1)C(F)F, C9H10F2O3**

Vibrational wavenumbers, cm⁻¹: 31, 43, 69, 92, 142, 195, 218, 238, 266, 308, 369, 392, 418, 429, 443, 487, 512, 556, 575, 620, 623, 701, 748, 764, 830, 847, 883, 899, 977, 993, 999, 1014, 1022, 1048, 1098, 1111, 1132, 1158, 1167, 1172, 1196, 1213, 1282, 1310, 1330, 1359, 1363, 1370, 1393, 1424, 1490, 1494, 1508, 1536, 1640, 1654, 3031, 3108, 3122, 3186, 3193, 3206, 3213, 3221, 3787, 3812
Zero-point energy: 484.7 kJ/mol
Entropy at 298.15 K (vibrations below 60 cm^-1 counted as 60): 471.7 J/(mol K)
Rotational constants (GHz): 1.946, 0.299, 0.274

**OC(O)(COc1ccccc1)c1ccc(Cl)cc1, C14H13ClO3**

Vibrational wavenumbers, cm⁻¹: 23, 33, 35, 52, 103, 133, 173, 190, 219, 239, 263, 308, 335, 354, 381, 418, 419, 450, 459, 504, 509, 514, 537, 568, 614, 622, 640, 702, 718, 740, 764, 791, 830, 849, 851, 869, 899, 957, 975, 978, 986, 994, 998, 1015, 1036, 1046, 1094, 1109, 1115, 1119, 1126, 1164, 1171, 1193, 1195, 1223, 1281, 1289, 1314, 1326, 1329, 1357, 1361, 1388, 1427, 1457, 1492, 1501, 1531, 1535, 1621, 1639, 1647, 1653, 3033, 3094, 3185, 3192, 3198, 3204, 3207, 3212, 3215, 3220, 3222, 3781, 3814
Zero-point energy: 636.0 kJ/mol
Entropy at 298.15 K (vibrations below 60 cm^-1 counted as 60): 531.9 J/(mol K)
Rotational constants (GHz): 0.974, 0.141, 0.132

**OC(O)(Cc1ccc(C(F)(F)F)cc1)C(F)(F)F, C10H8F6O2**

Vibrational wavenumbers, cm⁻¹: 10, 35, 39, 53, 81, 118, 146, 176, 235, 244, 292, 296, 329, 355, 366, 378, 404, 413, 417, 432, 455, 506, 543, 585, 594, 596, 614, 632, 646, 709, 753, 774, 807, 837, 862, 877, 932, 979, 983, 997, 1040, 1091, 1103, 1133, 1137, 1180, 1208, 1209, 1221, 1233, 1242, 1263, 1283, 1336, 1341, 1356, 1359, 1390, 1450, 1468, 1489, 1560, 1629, 1670, 3080, 3138, 3182, 3200, 3212, 3215, 3783, 3807
Zero-point energy: 463.6 kJ/mol
Entropy at 298.15 K (vibrations below 60 cm^-1 counted as 60): 536.5 J/(mol K)
Rotational constants (GHz): 1.291, 0.155, 0.152

**OC(O)(Cc1ccc(Cl)cc1)c1cccs1, C12H11ClO2S**

Vibrational wavenumbers, cm⁻¹: 31, 38, 43, 64, 97, 154, 182, 241, 253, 315, 324, 336, 370, 394, 413, 417, 428, 470, 500, 523, 572, 600, 642, 648, 678, 714, 716, 768, 771, 820, 846, 854, 867, 871, 920, 922, 933, 967, 986, 1037, 1054, 1079, 1094, 1104, 1120, 1126, 1178, 1199, 1232, 1247, 1266, 1314, 1324, 1343, 1351, 1386, 1424, 1439, 1479, 1486, 1531, 1578, 1619, 1646, 3067, 3122, 3177, 3197, 3213, 3214, 3216, 3229, 3253, 3772, 3807
Zero-point energy: 536.0 kJ/mol
Entropy at 298.15 K (vibrations below 60 cm^-1 counted as 60): 508.1 J/(mol K)
Rotational constants (GHz): 1.579, 0.168, 0.160